Calculated positions (Å), relaxed molecules. Atoms in the order of the SMILES, hydrogens last

21
C10H9NO
C 1.774 -0.532 -1.286
C 0.616 -1.109 -1.270
C -0.497 -1.774 -1.930
C -1.353 -2.691 -1.169
O -1.801 -1.377 -1.485
C 1.094 -0.602 0.062
C 0.500 0.616 0.677
C -0.244 1.537 -0.056
C -0.757 2.655 0.586
N -0.583 2.921 1.885
C 0.128 2.030 2.581
C 0.678 0.880 2.032
H 2.649 -0.191 -1.807
H -0.411 -1.907 -3.001
H -1.133 -2.857 -0.123
H -1.858 -3.490 -1.696
H 1.473 -1.316 0.790
H -0.439 1.381 -1.108
H -1.343 3.377 0.031
H 0.263 2.250 3.632
H 1.243 0.199 2.655

Bonds of each atom but hydrogen, with their lengths:
C1: C2 1.294, C6 1.511, H13 1.074
C2: C1 1.294, C3 1.455, C6 1.503
C3: C2 1.455, C4 1.467, O5 1.434, H14 1.083
C4: C3 1.467, O5 1.424, H15 1.082, H16 1.082
O5: C3 1.434, C4 1.424
C6: C1 1.511, C2 1.503, C7 1.488, H17 1.088
C7: C6 1.488, C8 1.393, C12 1.392
C8: C7 1.393, C9 1.388, H18 1.081
C9: C8 1.388, N10 1.337, H19 1.083
N10: C9 1.337, C11 1.336
C11: N10 1.336, C12 1.388, H20 1.082
C12: C7 1.392, C11 1.388, H21 1.082

Double bond: C1=C2
Aromatic bonds: C7:C8, C7:C12, C8:C9, C9:N10, N10:C11, C11:C12

SMILES: C1=C([C@H]2CO2)[C@@H]1c1ccncc1


28
C7H15NO3SSi
C 2.166 0.350 -1.098
Si 1.214 -0.577 0.198
C 2.350 -0.982 1.623
C 0.462 -2.152 -0.466
C -0.086 0.538 1.048
C 0.380 2.003 1.123
O 1.344 2.575 1.547
N -0.761 2.444 0.491
C -1.396 1.146 0.472
S -1.980 0.741 -1.175
C -2.903 -0.739 -0.908
O -0.871 0.437 -2.030
O -2.894 1.788 -1.531
H 2.981 -0.276 -1.467
H 2.607 1.251 -0.671
H 1.538 0.631 -1.941
H 3.221 -1.539 1.277
H 1.849 -1.585 2.382
H 2.703 -0.065 2.096
H 1.264 -2.849 -0.720
H -0.117 -1.971 -1.370
H -0.169 -2.646 0.275
H -0.252 0.130 2.047
H -1.131 3.362 0.306
H -2.268 1.054 1.124
H -2.247 -1.505 -0.501
H -3.737 -0.528 -0.244
H -3.268 -1.038 -1.888

Bonds of each atom but hydrogen, with their lengths:
C1: Si2 1.856, H14 1.092, H15 1.090, H16 1.088
Si2: C1 1.856, C3 1.867, C4 1.867, C5 1.912
C3: Si2 1.867, H17 1.090, H18 1.091, H19 1.091
C4: Si2 1.867, H20 1.092, H21 1.089, H22 1.091
C5: Si2 1.912, C6 1.539, C9 1.555, H23 1.092
C6: C5 1.539, O7 1.198, N8 1.377
O7: C6 1.198
N8: C6 1.377, C9 1.445, H24 1.007
C9: C5 1.555, N8 1.445, S10 1.794, H25 1.093
S10: C9 1.794, C11 1.765, O12 1.433, O13 1.435
C11: S10 1.765, H26 1.088, H27 1.087, H28 1.088
O12: S10 1.433
O13: S10 1.435

Double bonds: C6=O7, S10=O12, S10=O13

SMILES: C[Si](C)(C)[C@H]1C(=O)N[C@H]1S(C)(=O)=O